Molecules relaxed and distorted: computed positions (Å); atoms in the order of the SMILES, hydrogens last

C=CC(=O)OCB(O)O

Relaxed:
C1: at (-2.733, -1.115, 0.495)
C2: at (-1.759, -0.810, 1.350)
C3: at (-0.384, -0.460, 0.937)
O4: at (0.490, -0.193, 1.737)
O5: at (-0.206, -0.465, -0.381)
C6: at (1.150, -0.239, -0.855)
B7: at (1.620, 1.290, -0.774)
O8: at (2.080, 1.945, -1.877)
O9: at (1.614, 1.977, 0.384)
H10: at (-2.558, -1.122, -0.570)
H11: at (-3.723, -1.360, 0.851)
H12: at (-1.913, -0.795, 2.419)
H13: at (1.825, -0.876, -0.280)
H14: at (1.123, -0.616, -1.876)
H15: at (2.025, 1.428, -2.679)
H16: at (1.348, 1.409, 1.117)

33.5 kJ/mol higher:
C1: at (-2.733, -1.115, 0.495)
C2: at (-1.759, -0.810, 1.350)
C3: at (-0.384, -0.460, 0.937)
O4: at (0.490, -0.193, 1.737)
O5: at (-0.188, -0.466, -0.512)
C6: at (1.150, -0.239, -0.855)
B7: at (1.620, 1.290, -0.774)
O8: at (2.080, 1.945, -1.877)
O9: at (1.614, 1.977, 0.384)
H10: at (-2.558, -1.122, -0.570)
H11: at (-3.723, -1.360, 0.851)
H12: at (-1.913, -0.795, 2.419)
H13: at (1.825, -0.876, -0.280)
H14: at (1.123, -0.616, -1.876)
H15: at (2.025, 1.428, -2.679)
H16: at (1.348, 1.409, 1.117)

C=C[C@@H](OC/C=C/C1CC1)c1ccc(Cl)cc1

221.3 kJ/mol higher:
C1: at (-2.985, 1.821, 2.141)
C2: at (-2.244, 2.374, 1.163)
C3: at (-1.121, 1.815, 0.411)
O4: at (0.110, 2.479, 0.567)
C5: at (0.929, 2.467, -0.538)
C6: at (1.544, 1.133, -0.714)
C7: at (1.328, 0.190, -1.701)
C8: at (1.939, -1.098, -1.777)
C9: at (2.195, -1.606, -3.202)
C10: at (0.961, -2.185, -2.384)
C11: at (-0.865, 0.369, 0.981)
C12: at (-0.117, 0.176, 2.204)
C13: at (0.213, -1.137, 2.720)
C14: at (-0.344, -2.195, 2.070)
Cl15: at (0.013, -3.768, 2.688)
C16: at (-1.080, -2.133, 0.914)
C17: at (-1.379, -0.821, 0.360)
H18: at (-2.849, 0.866, 2.451)
H19: at (-3.809, 2.526, 2.607)
H20: at (-2.397, 3.453, 0.887)
H21: at (-1.356, 1.543, -0.568)
H22: at (1.697, 3.172, -0.350)
H23: at (0.356, 2.666, -1.402)
H24: at (2.187, 0.787, 0.236)
H25: at (0.707, 0.665, -2.558)
H26: at (2.565, -1.364, -1.041)
H27: at (1.966, -0.997, -4.080)
H28: at (3.131, -2.207, -3.322)
H29: at (0.016, -1.830, -2.783)
H30: at (1.093, -3.207, -2.045)
H31: at (0.352, 1.062, 2.694)
H32: at (0.832, -1.192, 3.601)
H33: at (-1.543, -3.014, 0.384)
H34: at (-1.929, -0.671, -0.504)

Relaxed:
C1: at (-3.003, 1.898, 2.126)
C2: at (-2.207, 2.421, 1.197)
C3: at (-1.097, 1.698, 0.484)
O4: at (0.046, 2.540, 0.577)
C5: at (0.934, 2.431, -0.533)
C6: at (1.563, 1.083, -0.665)
C7: at (1.355, 0.278, -1.708)
C8: at (1.897, -1.082, -1.838)
C9: at (2.191, -1.634, -3.212)
C10: at (1.016, -2.151, -2.440)
C11: at (-0.837, 0.313, 1.027)
C12: at (-0.074, 0.146, 2.180)
C13: at (0.176, -1.124, 2.688)
C14: at (-0.355, -2.229, 2.035)
Cl15: at (-0.036, -3.816, 2.655)
C16: at (-1.131, -2.085, 0.894)
C17: at (-1.366, -0.808, 0.398)
H18: at (-2.895, 0.874, 2.456)
H19: at (-3.786, 2.490, 2.578)
H20: at (-2.331, 3.453, 0.888)
H21: at (-1.377, 1.602, -0.575)
H22: at (1.685, 3.200, -0.352)
H23: at (0.399, 2.682, -1.457)
H24: at (2.182, 0.747, 0.159)
H25: at (0.713, 0.619, -2.518)
H26: at (2.553, -1.399, -1.040)
H27: at (1.996, -0.987, -4.053)
H28: at (3.054, -2.274, -3.318)
H29: at (0.030, -1.850, -2.760)
H30: at (1.077, -3.141, -2.014)
H31: at (0.342, 1.016, 2.669)
H32: at (0.775, -1.260, 3.575)
H33: at (-1.531, -2.959, 0.400)
H34: at (-1.956, -0.689, -0.503)

O[C@@H](Cl)CCC(F)F

Relaxed:
O1: at (-2.220, 0.156, 0.533)
C2: at (-1.144, -0.322, 1.260)
Cl3: at (-1.137, -2.141, 1.260)
C4: at (0.134, 0.211, 0.659)
C5: at (0.285, -0.134, -0.815)
C6: at (1.560, 0.412, -1.393)
F7: at (2.638, -0.080, -0.721)
F8: at (1.605, 1.767, -1.259)
H9: at (-3.033, -0.153, 0.941)
H10: at (-1.217, -0.071, 2.317)
H11: at (0.114, 1.294, 0.785)
H12: at (0.975, -0.177, 1.230)
H13: at (-0.547, 0.271, -1.389)
H14: at (0.293, -1.215, -0.955)
H15: at (1.695, 0.181, -2.447)

426.6 kJ/mol higher:
O1: at (-2.267, 0.154, 0.501)
C2: at (-1.144, -0.329, 1.357)
Cl3: at (-0.945, -2.028, 1.221)
C4: at (0.210, 0.073, 0.678)
C5: at (0.290, -0.089, -0.859)
C6: at (1.556, 0.564, -1.565)
F7: at (2.583, -0.157, -0.793)
F8: at (1.574, 1.680, -1.119)
H9: at (-3.079, -0.190, 0.923)
H10: at (-1.426, 0.039, 2.310)
H11: at (0.237, 1.320, 0.729)
H12: at (0.902, -0.191, 1.437)
H13: at (-0.627, 0.456, -1.421)
H14: at (0.318, -1.281, -1.013)
H15: at (1.674, 0.156, -2.349)

CC(=O)O/C=C/[C@@H](O)CO

Relaxed:
C1: at (3.994, 0.758, 0.773)
C2: at (2.655, 0.244, 1.197)
O3: at (2.392, -0.276, 2.244)
O4: at (1.739, 0.451, 0.205)
C5: at (0.453, 0.017, 0.445)
C6: at (-0.501, 0.248, -0.449)
C7: at (-1.903, -0.213, -0.230)
O8: at (-2.812, 0.892, -0.191)
C9: at (-2.400, -1.080, -1.371)
O10: at (-3.739, -1.475, -1.172)
H11: at (3.920, 1.816, 0.533)
H12: at (4.316, 0.237, -0.126)
H13: at (4.707, 0.602, 1.575)
H14: at (0.313, -0.505, 1.380)
H15: at (-0.280, 0.794, -1.357)
H16: at (-1.972, -0.784, 0.700)
H17: at (-2.564, 1.458, 0.542)
H18: at (-2.287, -0.523, -2.307)
H19: at (-1.801, -1.986, -1.430)
H20: at (-4.229, -0.675, -0.964)

31.5 kJ/mol higher:
C1: at (3.989, 0.770, 0.759)
C2: at (2.654, 0.252, 1.206)
O3: at (2.377, -0.300, 2.257)
O4: at (1.735, 0.438, 0.233)
C5: at (0.478, 0.042, 0.444)
C6: at (-0.503, 0.227, -0.429)
C7: at (-1.914, -0.199, -0.230)
O8: at (-2.827, 0.944, -0.184)
C9: at (-2.426, -1.102, -1.354)
O10: at (-3.728, -1.492, -1.186)
H11: at (3.903, 1.834, 0.516)
H12: at (4.280, 0.229, -0.123)
H13: at (4.696, 0.609, 1.624)
H14: at (0.322, -0.516, 1.373)
H15: at (-0.287, 0.791, -1.355)
H16: at (-1.989, -0.767, 0.685)
H17: at (-2.577, 1.432, 0.546)
H18: at (-2.251, -0.545, -2.303)
H19: at (-1.818, -1.949, -1.426)
H20: at (-4.221, -0.699, -0.949)

C=CCCC(=O)O

420.9 kJ/mol higher:
C1: at (0.192, 1.127, -2.371)
C2: at (-0.167, 0.129, -1.402)
C3: at (0.747, -0.342, -0.407)
C4: at (0.472, 0.010, 0.865)
C5: at (-0.771, -0.668, 1.541)
O6: at (-1.384, -1.329, 1.027)
O7: at (-1.267, -0.046, 2.720)
H8: at (1.190, 1.366, -2.498)
H9: at (-0.697, 1.528, -3.193)
H10: at (-1.162, -0.094, -1.386)
H11: at (0.780, -1.434, -0.335)
H12: at (1.813, -0.114, -0.730)
H13: at (1.410, -0.308, 1.636)
H14: at (0.443, 1.094, 1.141)
H15: at (-1.932, -0.479, 3.048)

Relaxed:
C1: at (0.173, 1.075, -2.336)
C2: at (-0.153, 0.190, -1.394)
C3: at (0.824, -0.391, -0.421)
C4: at (0.511, -0.008, 1.022)
C5: at (-0.758, -0.632, 1.531)
O6: at (-1.396, -1.490, 0.981)
O7: at (-1.113, -0.122, 2.729)
H8: at (1.193, 1.415, -2.459)
H9: at (-0.569, 1.475, -3.012)
H10: at (-1.181, -0.138, -1.298)
H11: at (0.816, -1.480, -0.499)
H12: at (1.830, -0.047, -0.665)
H13: at (1.309, -0.332, 1.693)
H14: at (0.431, 1.073, 1.137)
H15: at (-1.917, -0.587, 2.992)

CC#C[SiH2]OCOC

Relaxed:
C1: at (2.020, -1.977, 2.655)
C2: at (1.711, -1.328, 1.386)
C3: at (1.453, -0.792, 0.328)
Si4: at (1.036, 0.009, -1.247)
O5: at (0.216, 1.408, -0.980)
C6: at (-0.867, 1.476, -0.085)
O7: at (-1.882, 0.580, -0.405)
C8: at (-2.544, 0.911, -1.614)
H9: at (1.104, -2.259, 3.171)
H10: at (2.610, -2.876, 2.487)
H11: at (2.587, -1.310, 3.301)
H12: at (2.252, 0.405, -1.967)
H13: at (0.252, -0.932, -2.064)
H14: at (-0.543, 1.213, 0.922)
H15: at (-1.230, 2.506, -0.122)
H16: at (-1.873, 0.828, -2.470)
H17: at (-2.938, 1.929, -1.568)
H18: at (-3.364, 0.210, -1.727)

127.2 kJ/mol higher:
C1: at (1.938, -1.931, 2.674)
C2: at (1.754, -1.302, 1.382)
C3: at (1.383, -0.805, 0.301)
Si4: at (1.007, 0.015, -1.245)
O5: at (0.255, 1.449, -0.982)
C6: at (-0.820, 1.462, -0.092)
O7: at (-1.895, 0.582, -0.428)
C8: at (-2.584, 0.872, -1.629)
H9: at (1.179, -2.258, 3.164)
H10: at (2.586, -2.847, 2.500)
H11: at (2.541, -1.302, 3.303)
H12: at (2.308, 0.364, -1.932)
H13: at (0.245, -0.896, -2.106)
H14: at (-0.598, 1.182, 0.970)
H15: at (-1.277, 2.499, -0.078)
H16: at (-1.898, 0.792, -2.419)
H17: at (-2.909, 2.072, -1.577)
H18: at (-3.337, 0.267, -1.763)